Electron affinities of radicals, computed (gas phase, 298.15 K, ±1.8 kJ/mol):

{"radical": "[O]BCC1CO1", "anion": "[O-]BCC1CO1", "electron_affinity_kj_per_mol": 270}